# Calculated reaction thermochemistry (isolated molecules, 298.15 K, machine-learned potential, ±0.9 kcal/mol)

| reaction | reaction enthalpy (kcal/mol) |
| --- | --- |
| C#CCCC(C=O)c1ccc(Cl)cc1 + [H][H] (hydrogen) -> C=CCCC(C=O)c1ccc(Cl)cc1 | -39.0 |
| C=CC(OC=CCC)c1ccc([N+](=O)[O-])cc1 + Br (hydrogen bromide) -> CCC=COC(c1ccc([N+](=O)[O-])cc1)C(C)Br | -19.3 |
| NNc1ccc2cnccc2c1 + O[N+](=O)[O-] (nitric acid) -> NNc1ccc2c([N+](=O)[O-])nccc2c1 + O (water) | -27.3 |
| CC(C)(C)c1ccc2ccc(C#N)nc2c1 + O (water) -> CC(C)(C)c1ccc2ccc(C(N)=O)nc2c1 | -24.4 |